Calculated vibrations of COc1ccc(C#CC[S@@](C)=O)cc1, C11H12O2S (isolated molecules, harmonic)

Harmonic vibrations (cm^-1): 8, 32, 40, 76, 97, 117, 205, 214, 240, 252, 269, 300, 310, 345, 368, 413, 420, 468, 496, 532, 543, 647, 664, 678, 730, 746, 818, 824, 848, 860, 952, 955, 980, 994, 1000, 1033, 1081, 1116, 1127, 1165, 1183, 1193, 1214, 1233, 1287, 1302, 1329, 1330, 1335, 1447, 1455, 1458, 1474, 1480, 1508, 1517, 1553, 1616, 1660, 2292, 3025, 3043, 3054, 3095, 3117, 3151, 3162, 3162, 3196, 3198, 3214, 3224
Zero-point energy: 127.9 kcal/mol
Entropy at 298.15 K (vibrations below 60 cm^-1 counted as 60): 505.8 J/(mol K)
Rotational constants (GHz): 2.302, 0.183, 0.175